# Computed conformers of CCc1ccc(Cl)cc1CC (isolated molecules, atoms numbered as in the SMILES, hydrogens last, machine-learned potential, ±0.4 kJ/mol)

{"conformer": "1", "shape": "C1-C2-C3-C4 90°; C8-C9-C10-C11 90°", "delta_e_kj_per_mol": 0.0}
{"conformer": "2", "shape": "C1-C2-C3-C4 -89°; C8-C9-C10-C11 6°", "delta_e_kj_per_mol": 2.9}